Bond dissociation enthalpy by substituent, computed (isolated molecules, 298.15 K, ±2 kJ/mol):

substituent,molecule,product,bond dissociation enthalpy (kJ/mol)
tert-butyl,CCN(C(=O)O)C(C)(C)C,CCN(C([O])=O)C(C)(C)C + [H],447
4-fluorophenyl,CCN(C(=O)O)c1ccc(F)cc1,CCN(C([O])=O)c1ccc(F)cc1 + [H],452
4-chlorophenyl,CCN(C(=O)O)c1ccc(Cl)cc1,CCN(C([O])=O)c1ccc(Cl)cc1 + [H],452
H,CCNC(=O)O,CCNC([O])=O + [H],461
carboxy,CCN(C(=O)O)C(=O)O,CCN(C([O])=O)C(=O)O + [H],472

substituent,molecule,product,bond dissociation enthalpy (kJ/mol)
phenyl,C#CCC#CCc1ccccc1,[C]#CCC#C + [CH2]c1ccccc1,468
dimethylamino,C#CCC#CCN(C)C,[C]#CCC#C + [CH2]N(C)C,487
acetyl,C#CCC#CCC(C)=O,[C]#CCC#C + [CH2]C(C)=O,497
chloro,C#CCC#CCCl,[C]#CCC#C + [CH2]Cl,504
nitro,C#CCC#CC[N+](=O)[O-],[C]#CCC#C + [CH2][N+](=O)[O-],505

substituent,molecule,product,bond dissociation enthalpy (kJ/mol)
chloro,OB(O)CC(=S)OCCl,OB(O)C[C]=S + [O]CCl,382
methylthio,CSCOC(=S)CB(O)O,CSC[O] + OB(O)C[C]=S,391
4-cyanophenyl,N#Cc1ccc(COC(=S)CB(O)O)cc1,N#Cc1ccc(C[O])cc1 + OB(O)C[C]=S,399
H,COC(=S)CB(O)O,C[O] + OB(O)C[C]=S,404
formyl,O=CCOC(=S)CB(O)O,[O]CC=O + OB(O)C[C]=S,409